**Computed conformers (isolated molecules, atoms numbered as in the SMILES, hydrogens last, ±0.4 kJ/mol)**

**C=C[C@@H](CC(=O)O)OC(=O)CC(C)=O**

| conformer | shape | energy above the lowest (kJ/mol) |
| --- | --- | --- |
| 1 | C1-C2-C3-C4 131°; C2-C3-C4-C5 -175°; C3-C4-C5-O6 18°; C4-C5-O7-H21 -178°; C2-C3-O8-C9 87° | 0.00 |
| 2 | C1-C2-C3-C4 128°; C2-C3-C4-C5 -176°; C3-C4-C5-O6 16°; C4-C5-O7-H21 -178°; C2-C3-O8-C9 90° | 0.45 |
| 3 | C1-C2-C3-C4 108°; C2-C3-C4-C5 -73°; C3-C4-C5-O6 -22°; C4-C5-O7-H21 177°; C2-C3-O8-C9 158° | 4.72 |
| 4 | C1-C2-C3-C4 107°; C2-C3-C4-C5 -73°; C3-C4-C5-O6 -22°; C4-C5-O7-H21 177°; C2-C3-O8-C9 158° | 4.79 |
| 5 | C1-C2-C3-C4 120°; C2-C3-C4-C5 68°; C3-C4-C5-O6 -78°; C4-C5-O7-H21 -178°; C2-C3-O8-C9 160° | 6.07 |

**C=C[C@@H](CC(=O)O)OC(=O)CC(C)C**

| conformer | shape | energy above the lowest (kJ/mol) |
| --- | --- | --- |
| 1 | C1-C2-C3-C4 106°; C2-C3-C4-C5 -73°; C3-C4-C5-O6 -21°; C4-C5-O7-H21 177°; C2-C3-O8-C9 159° | 0.00 |
| 2 | C1-C2-C3-C4 0°; C2-C3-C4-C5 -176°; C3-C4-C5-O6 23°; C4-C5-O7-H21 -178°; C2-C3-O8-C9 81° | 0.21 |
| 3 | C1-C2-C3-C4 127°; C2-C3-C4-C5 -61°; C3-C4-C5-O6 124°; C4-C5-O7-H21 180°; C2-C3-O8-C9 85° | 1.48 |
| 4 | C1-C2-C3-C4 -119°; C2-C3-C4-C5 -59°; C3-C4-C5-O6 136°; C4-C5-O7-H21 -178°; C2-C3-O8-C9 156° | 2.26 |
| 5 | C1-C2-C3-C4 4°; C2-C3-C4-C5 -73°; C3-C4-C5-O6 -24°; C4-C5-O7-H21 177°; C2-C3-O8-C9 157° | 2.31 |